Distorted molecules: calculated forces (kJ/mol/nm, ±9) and positions (nm); atoms in the order of the SMILES, hydrogens last

CONC(=O)N[S@@](C)=O:

Energy above the relaxed shape: 15.5 kJ/mol

atom,Fx (kJ/mol/nm),Fy (kJ/mol/nm),Fz (kJ/mol/nm),x (nm),y (nm),z (nm)
C1,-836,-2006,645,0.0274,-0.1019,0.2732
O2,-115,-41,123,0.1026,-0.1230,0.1538
N3,13,35,-5,0.0163,-0.1728,0.0545
C4,5,15,-20,0.0076,-0.0934,-0.0599
O5,2,6,17,-0.0334,-0.1391,-0.1647
N6,-1,-14,2,0.0379,0.0387,-0.0411
S7,24,14,4,0.0664,0.1372,-0.1801
C8,-14,-1,6,-0.1056,0.1672,-0.2170
O9,-7,-16,-2,0.1203,0.2610,-0.1227
H10,987,2212,-809,-0.0195,-0.2050,0.3122
H11,-13,-81,28,0.0984,-0.0633,0.3457
H12,-41,-109,19,-0.0521,-0.0294,0.2558
H13,5,-21,8,0.0418,-0.2678,0.0311
H14,-12,5,-13,0.0985,0.0625,0.0364
H15,0,7,-7,-0.1078,0.2314,-0.3047
H16,7,4,3,-0.1500,0.2167,-0.1310
H17,-4,-7,-2,-0.1528,0.0715,-0.2379

C/N=C/C(C)C:

Energy above the relaxed shape: 15.6 kJ/mol

atom,Fx (kJ/mol/nm),Fy (kJ/mol/nm),Fz (kJ/mol/nm),x (nm),y (nm),z (nm)
C1,877,-1148,980,0.2629,-0.0540,-0.0589
N2,971,1166,-905,0.1433,0.0168,-0.0259
C3,-989,-1214,467,0.0497,-0.0458,0.0264
C4,-850,-6,1483,-0.0817,0.0153,0.0568
C5,-870,-131,-31,-0.0872,0.1627,0.0267
C6,167,-588,1445,-0.1954,-0.0613,-0.0127
H7,29,646,-405,0.2581,-0.1614,-0.0254
H8,-426,31,-260,0.3500,-0.0108,-0.0064
H9,-148,85,-124,0.2846,-0.0504,-0.1650
H10,112,75,-89,0.0572,-0.1533,0.0509
H11,130,106,-1016,-0.0972,0.0009,0.1685
H12,564,339,160,-0.0123,0.2171,0.0799
H13,126,-10,-119,-0.1851,0.2013,0.0571
H14,131,259,-227,-0.0759,0.1768,-0.0799
H15,115,153,-1152,-0.1877,-0.0545,-0.1179
H16,418,-209,-28,-0.2942,-0.0232,0.0179
H17,-359,447,-179,-0.1854,-0.1681,0.0150

O=C1OC[C@@H]([C@H]2CO2)[C@@H]1F:

Energy above the relaxed shape: 22.7 kJ/mol

atom,Fx (kJ/mol/nm),Fy (kJ/mol/nm),Fz (kJ/mol/nm),x (nm),y (nm),z (nm)
O1,-177,-59,-15,0.1496,0.2360,-0.2148
C2,565,-30,667,0.1149,0.1367,-0.1591
O3,-179,80,3,0.1192,0.0134,-0.2148
C4,6,6,68,0.0663,-0.0846,-0.1235
C5,757,189,447,-0.0180,-0.0062,-0.0231
C6,-33,-91,-56,-0.0351,-0.0753,0.1085
C7,0,3,-11,-0.1582,-0.0621,0.1858
O8,-26,-37,22,-0.1309,-0.1809,0.1106
C9,-4225,255,-3562,0.0662,0.1231,-0.0119
F10,759,-467,205,-0.0169,0.2318,0.0163
H11,-21,-19,-26,0.0091,-0.1565,-0.1809
H12,-4,-10,-10,0.1497,-0.1354,-0.0747
H13,139,241,30,-0.1160,0.0149,-0.0665
H14,-14,-2,1,0.0568,-0.0980,0.1618
H15,-3,2,5,-0.1554,-0.0746,0.2931
H16,3,1,6,-0.2382,-0.0006,0.1465
H17,2452,-62,2226,0.1436,0.1178,0.0524